## Bonds broken and formed, computed (isolated molecules, 298.15 K, bond dissociation enthalpies in kJ/mol, ±2 kJ/mol)

C#Cc1cccc(NC)c1 + N -> CNN + C#Cc1ccccc1: ΔH 130 kJ/mol
  broken: N-C in C#Cc1cccc(NC)c1 422, N-H in N 449
  formed: N-N in CNN 269, C-H in C#Cc1ccccc1 472